Calculated effects of one substituent (isolated molecules, 298.15 K, ±0.5 kcal/mol):

**Bond dissociation enthalpy**

substituent: molecule; product; bond dissociation enthalpy (kcal/mol)
cyclobutyl: OCC(CC1CCC1)C1CCC1; [CH2]O + [CH](CC1CCC1)C1CCC1; 84.8
chloro: OCC(CCl)C1CCC1; [CH2]O + ClC[CH]C1CCC1; 85.3
4-methylphenyl: Cc1ccc(CC(CO)C2CCC2)cc1; Cc1ccc(C[CH]C2CCC2)cc1 + [CH2]O; 85.5
isopropenyl: C=C(C)CC(CO)C1CCC1; C=C(C)C[CH]C1CCC1 + [CH2]O; 85.8
carboxy: O=C(O)CC(CO)C1CCC1; O=C(O)C[CH]C1CCC1 + [CH2]O; 86.9

tert-butyl: CC(C)(C)c1nccc(C(F)(F)F)n1; CC(C)(C)c1nc[c]c(C(F)(F)F)n1 + [H]; 116.0
formyl: O=Cc1nccc(C(F)(F)F)n1; O=Cc1nc[c]c(C(F)(F)F)n1 + [H]; 116.2
ethynyl: C#Cc1nccc(C(F)(F)F)n1; C#Cc1nc[c]c(C(F)(F)F)n1 + [H]; 116.2
hydroxymethyl: OCc1nccc(C(F)(F)F)n1; OCc1nc[c]c(C(F)(F)F)n1 + [H]; 116.5
bromo: FC(F)(F)c1ccnc(Br)n1; FC(F)(F)c1[c]cnc(Br)n1 + [H]; 116.7

**Deprotonation enthalpy**

substituent: molecule; product; deprotonation enthalpy (kcal/mol)
nitro: O=[N+]([O-])COCc1ccccc1; O=[N+]([O-])[CH-]OCc1ccccc1; 353.4
acetyl: CC(=O)COCc1ccccc1; CC(=O)[CH-]OCc1ccccc1; 360.8
carboxy: O=C(O)COCc1ccccc1; O=C(O)[CH-]OCc1ccccc1; 364.4
methoxycarbonyl: COC(=O)COCc1ccccc1; COC(=O)[CH-]OCc1ccccc1; 367.5
cyano: N#CCOCc1ccccc1; N#C[CH-]OCc1ccccc1; 371.6